# Electron affinities of radicals, calculated (isolated molecules, 298.15 K, ±0.02 eV)

radical: anion | electron affinity (eV)
- CCC(CN)C[CH]C(=O)O: CCC(CN)C[CH-]C(=O)O | 1.996
- NC(=O)[CH]CCC[N+](=O)[O-]: NC(=O)[CH-]CCC[N+](=O)[O-] | 1.998
- [NH]C(=O)CCCC[N+](=O)[O-]: [NH-]C(=O)CCCC[N+](=O)[O-] | 3.228
- CCC(CN)CCC([O])=O: CCC(CN)CCC(=O)[O-] | 3.590